**Computed conformers (isolated molecules, atoms numbered as in the SMILES, hydrogens last, machine-learned potential, ±0.004 eV)**

C[C@@H](c1ccnnn1)[C@@H]1CC[C@@H]2O[C@@](CCO)(OCN)C[C@@H]2N1

conformer: shape | energy above the lowest (eV)
1: C1-C2-C3-C4 -109°; C1-C2-C9-C10 -174°; O13-C14-C15-C16 24°; C14-C15-C16-O17 -71°; C15-C16-O17-H40 62°; C2 on C9 equatorial; O13 on C12 axial; C21 on C22 equatorial; hydrogen bond O17-H···O13 1.97 Å | 0.000
2: C1-C2-C3-C4 29°; C1-C2-C9-C10 65°; O13-C14-C15-C16 57°; C14-C15-C16-O17 -173°; C15-C16-O17-H40 -175°; C2 on C9 equatorial; O13 on C12 axial; C21 on C22 equatorial | 0.088
3: C1-C2-C3-C4 -144°; C1-C2-C9-C10 -61°; O13-C14-C15-C16 58°; C14-C15-C16-O17 -72°; C15-C16-O17-H40 51°; C2 on C9 equatorial; O13 on C12 axial; C21 on C22 equatorial; hydrogen bond O17-H···O13 2.01 Å | 0.094
4: C1-C2-C3-C4 -114°; C1-C2-C9-C10 75°; O13-C14-C15-C16 61°; C14-C15-C16-O17 76°; C15-C16-O17-H40 -47°; hydrogen bond O17-H···O18 1.98 Å; hydrogen bond N23-H···N8 2.21 Å | 0.161
5: C1-C2-C3-C4 -141°; C1-C2-C9-C10 -63°; O13-C14-C15-C16 -60°; C14-C15-C16-O17 177°; C15-C16-O17-H40 -68° | 0.221

C[C@@H](c1ccnnn1)[C@@H]1CC[C@@H]2O[C@](CCO)(OCN)C[C@@H]2N1

1: C1-C2-C3-C4 -118°; C1-C2-C9-C10 -180°; O13-C14-C15-C16 -175°; C14-C15-C16-O17 -171°; C15-C16-O17-H40 -172°; C2 on C9 equatorial; O13 on C12 axial; C21 on C22 equatorial | 0.000
2: C1-C2-C3-C4 46°; C1-C2-C9-C10 -48°; O13-C14-C15-C16 -177°; C14-C15-C16-O17 -175°; C15-C16-O17-H40 -66°; C2 on C9 equatorial; O13 on C12 axial; C21 on C22 equatorial | 0.024
3: C1-C2-C3-C4 -130°; C1-C2-C9-C10 -57°; O13-C14-C15-C16 62°; C14-C15-C16-O17 77°; C15-C16-O17-H40 67°; hydrogen bond N23-H···O18 2.25 Å | 0.108
4: C1-C2-C3-C4 41°; C1-C2-C9-C10 60°; O13-C14-C15-C16 -58°; C14-C15-C16-O17 72°; C15-C16-O17-H40 -50°; hydrogen bond O17-H···O13 2.01 Å; hydrogen bond N23-H···O18 2.22 Å | 0.136
5: C1-C2-C3-C4 56°; C1-C2-C9-C10 76°; O13-C14-C15-C16 -56°; C14-C15-C16-O17 178°; C15-C16-O17-H40 178° | 0.219